Interaction energies (computed, isolated molecules, molecules kept rigid in the shapes that they have in contact, zero with the same shapes far apart, machine-learned potential, ±0.1 kcal/mol)

C[C@@H](Cl)[N+](=O)[O-] and c1cnc[nH]1, C···N

distance (Å): interaction energy (kcal/mol)
2.71: -4.3
2.91: -7.7
3.11: -8.5
3.31: -8.1
3.51: -7.2
3.81: -5.7
4.11: -4.4
4.61: -2.9
5.11: -1.9
6.11: -0.9
7.11: -0.5
9.11: -0.2

Cc1ccno1 and thiophene, c1ccsc1, C···S

3.16: -1.8
3.36: -3.6
3.56: -4.0
3.76: -3.8
3.96: -3.3
4.26: -2.6
4.56: -1.9
5.06: -1.2
5.56: -0.7
6.56: -0.3
7.56: -0.2
9.56: -0.1